# Calculated reaction enthalpies from bond strengths (gas phase, 298.15 K, bond dissociation enthalpies in kcal/mol, machine-learned potential, ±0.5 kcal/mol)

N#Cc1nnon1 + CCl (chloromethane) → CC#N (acetonitrile) + Clc1nnon1; broken C-C in N#Cc1nnon1 133.5, C-Cl in CCl (chloromethane) 83.6; formed C-C in CC#N (acetonitrile) 122.3, C-Cl in Clc1nnon1 100.8; ΔH 217.1 - 223.1 = -6.0 kcal/mol